## Calculated geometry (gas phase, Å, at the energy minimum)

### N#C[C@H]1N[C@@]2(O)NNC[C@H]2O1, C5H8N4O2

19
N#C[C@H]1N[C@@]2(O)NNC[C@H]2O1 C5H8N4O2
N -0.2837 0.4658 1.5902
C 0.1397 -0.4255 -1.6868
N 1.3408 -0.7289 0.2753
C -1.7590 -1.2929 0.8839
N 1.3812 -0.9855 -1.1317
O 1.5665 1.5687 0.6362
N -1.9137 -2.4355 0.8013
C 0.6495 0.5320 0.4726
H -0.6474 -1.1771 -1.6315
O -1.5724 0.7558 -0.3149
H 2.1767 -0.4708 -1.4868
H 2.3259 1.1800 1.0817
H 0.8288 -1.4833 0.7164
H -0.0350 1.7283 -1.2380
H 0.2836 -0.1481 -2.7281
H -2.3818 0.5947 1.5554
H -0.3145 1.3852 2.0124
C -0.2255 0.7588 -0.7869
C -1.5597 0.1784 0.9795

Rotational constants (GHz): 1.708, 1.152, 0.993

### N#C[C@H]1N[C@@H]2CC[C@H](CC(F)(F)F)[C@]12NO, C9H12F3N3O

28
N#C[C@H]1N[C@@H]2CC[C@H](CC(F)(F)F)[C@]12NO C9H12F3N3O
H -0.9610 0.1324 -1.9781
H 1.8059 -1.4618 1.0909
H 0.3199 -1.0823 -2.0057
F 0.4988 2.0345 -2.9445
C 0.7966 0.7269 -2.9465
H 0.6632 2.5824 -0.4924
N 0.8318 -1.7267 0.9743
F 0.4411 0.2495 -4.1449
C 0.1180 1.7876 0.0094
H -0.9438 1.9253 -0.2078
N -2.1501 -3.2335 1.3458
O 0.8416 -2.5554 -0.2014
H -0.2172 2.5409 2.0492
C -1.4660 -0.7805 0.7372
N -1.5915 0.2082 1.8335
H 1.3989 1.8864 1.7518
C 0.0704 -0.5349 0.6839
C 0.1090 -0.0278 -1.8420
C 0.5592 0.3881 -0.4468
C -1.8391 -2.1523 1.0761
H -2.0237 -0.4875 -0.1520
H 1.6530 0.3437 -0.4117
F 2.1311 0.6326 -2.8633
H -2.0215 -0.1677 2.6669
C -0.1167 0.3758 1.9285
H 0.3227 -0.0043 2.8495
H 0.4322 -3.3656 0.1169
C 0.3373 1.7661 1.5231

Rotational constants (GHz): 0.841, 0.360, 0.306

### N#C[C@H]1N[C@@H]2CC[C@H](CC(F)(F)F)[C@@]12NO, C9H12F3N3O

28
N#C[C@H]1N[C@@H]2CC[C@H](CC(F)(F)F)[C@@]12NO C9H12F3N3O
F 3.3358 1.3069 -0.5417
H -3.3274 0.2945 -1.3863
H 1.3497 -1.4822 -1.5986
H -2.3507 1.6796 0.8301
F 3.9442 0.7584 1.4517
C 3.1240 0.4281 0.4461
H 0.9051 0.7758 -1.0584
C -0.7380 -1.8805 -0.9879
O -0.9529 0.4889 2.4390
N -1.4099 3.0603 -1.8725
C 1.6899 0.4259 0.9000
F 3.5230 -0.7695 -0.0060
H -0.3779 0.0766 3.0872
C -0.7650 0.2117 0.1436
C 0.7057 0.1120 -0.2158
C -1.9360 1.2346 -0.0699
H -1.0990 -2.5037 -0.1735
H 1.6086 -0.3045 1.7037
C -1.3967 -0.5197 -1.0134
H 1.1871 -2.0186 0.0618
C -1.6443 2.2664 -1.0637
N -1.0218 -0.5027 1.3924
H 1.4958 1.4143 1.3140
N -2.7143 0.0623 -0.6143
H -1.0535 -0.0159 -1.9250
H -2.0029 -0.7694 1.3841
C 0.7345 -1.3958 -0.7060
H -0.8130 -2.4338 -1.9205

Rotational constants (GHz): 0.805, 0.346, 0.326

### N#C[C@H]1N[C@H]2NCC[C@H](COc3nnsn3)C[C@H]2[C@H]1C(F)(F)F, C12H15F3N6OS

38
N#C[C@H]1N[C@H]2NCC[C@H](COc3nnsn3)C[C@H]2[C@H]1C(F)(F)F C12H15F3N6OS
C -0.2021 0.5597 -0.1348
F -1.8993 0.4342 -2.4973
H 2.0454 1.4736 -1.0619
C 1.6292 0.3648 1.6782
F -2.3533 -1.4298 -1.5163
H 0.8512 -1.0131 -4.0784
N -4.2661 0.7118 2.6760
H -0.4337 0.2683 3.3202
C 1.9689 -0.5618 -0.9894
H -0.8047 -0.9389 2.0839
C -1.5682 -0.8547 -2.4361
H 2.8400 1.9973 0.9482
C -0.1149 -1.1118 -2.1235
H 2.5088 -1.3162 -0.4148
H -0.0036 -2.1917 -2.2227
C 0.2144 0.8220 1.3260
H 0.0306 1.4262 -0.7515
N -2.8391 -0.7771 3.7122
C -3.0030 0.1928 2.8407
N 2.1325 -0.8595 -2.4150
C 0.7518 0.9354 -3.3242
H 0.1358 1.8964 1.5104
N -5.1034 0.1159 3.4524
H 2.9418 -0.3765 -2.7817
H 1.6681 -0.7284 1.6516
O -2.0398 0.7166 2.1031
H 1.8495 0.6443 2.7113
S -4.3133 -1.0424 4.3400
H 3.6816 0.4665 1.0943
N 2.5642 0.7115 -0.6476
H 0.2470 -1.5324 -0.0475
C 0.9005 -0.5233 -3.1078
C 0.4207 -0.7027 -0.7336
H -1.2873 0.4761 -0.1541
F -1.8834 -1.3951 -3.6230
N 0.7352 2.0845 -3.4578
C 2.7379 0.9239 0.7881
C -0.7399 0.1338 2.2821

Rotational constants (GHz): 0.391, 0.140, 0.115

### N#C[C@H]1N[C@H]2NCC[C@H](COc3nnsn3)C[C@@H]2[C@H]1C(F)(F)F, C12H15F3N6OS

38
N#C[C@H]1N[C@H]2NCC[C@H](COc3nnsn3)C[C@@H]2[C@H]1C(F)(F)F C12H15F3N6OS
F -2.9460 3.3179 -1.5028
H -1.8780 0.2638 0.5879
F -2.8106 1.1947 -1.8263
H -0.1527 3.6241 0.7692
O 1.8981 -1.8900 -1.6187
H -0.6148 2.4171 -1.1046
C 1.2768 -1.2688 1.0982
H 0.3661 -1.8960 2.9384
N 2.0631 -3.7985 -2.9560
H -0.3497 0.4209 3.4838
C 0.2153 -1.4849 0.0107
N -0.9497 2.2642 2.1137
H 1.6123 -0.6655 3.1074
C 0.7147 -2.4624 -1.0322
H -0.0212 -2.6283 -1.8201
N -2.9051 4.9519 1.3269
H 1.9006 -2.1611 1.1835
N 4.0784 -2.9079 -4.0219
H -1.8752 1.9564 2.4060
H 0.9745 -3.4253 -0.5905
H -0.6717 -1.9457 0.4583
C -0.9495 0.7545 0.2818
C -0.2416 1.0950 1.6014
N 3.6128 -2.0974 -3.1347
H -0.8149 -0.3763 -1.5280
C -2.1161 4.1306 1.1335
F -3.6297 1.9492 0.0182
N -0.3272 0.0170 2.5563
C 0.7540 -0.9749 2.5007
C -0.1924 -0.1672 -0.6559
C -1.2957 2.1375 -0.3007
C -1.0979 3.1012 0.9216
H 0.7915 1.4181 1.3988
C -2.6796 2.1575 -0.9015
S 3.1196 -4.2584 -4.0997
C 2.4823 -2.6205 -2.5517
H 1.9495 -0.4745 0.7708
H 0.7093 0.3318 -1.0219

Rotational constants (GHz): 0.477, 0.101, 0.091

### N#C[C@H]1N[C@H]2NCC[C@@H](COc3nnsn3)C[C@H]2[C@@H]1C(F)(F)F, C12H15F3N6OS

38
N#C[C@H]1N[C@H]2NCC[C@@H](COc3nnsn3)C[C@H]2[C@@H]1C(F)(F)F C12H15F3N6OS
H 0.8540 -3.1821 -0.9741
H 1.2691 2.2327 -0.9747
H -0.0349 0.1470 -3.2654
C -0.2227 3.9068 -2.2925
H 2.0127 -1.8632 -1.1309
N -2.2864 -3.4872 3.0648
H 0.6435 -1.9891 -3.1109
N 0.1857 4.6991 -3.0283
N -0.8898 -1.9487 4.3559
C -0.8132 0.5024 -1.4583
C -0.2097 0.9197 -0.1105
F -0.5151 3.2732 1.5558
C 0.1826 -1.5876 -2.2094
H 0.9747 -3.3722 1.3368
H 0.9652 0.2209 1.5270
H -1.0400 1.0255 0.5944
C 0.9521 -2.0933 -0.9994
F 1.5664 2.7158 1.5259
H -0.8440 -1.9829 -2.1633
F 0.8942 4.4365 0.4182
C -0.7537 2.9005 -1.3597
C 0.5707 3.1892 0.7722
H -1.5248 3.3867 -0.7562
H 2.2405 -2.1286 1.4442
N -1.2685 1.7380 -2.0829
H -2.2683 1.7746 -2.1933
H -0.5879 -1.6630 0.4404
H -1.6692 -0.1689 -1.3051
C 0.4922 -1.5131 0.3394
C 0.3261 2.3177 -0.4334
S -2.3058 -2.7043 4.5146
C -0.4258 -2.3240 3.1802
C 0.8355 -0.0249 0.4732
C 1.1664 -2.3065 1.4460
N 0.1775 -0.1329 -2.3178
O 0.7472 -1.8816 2.7578
N -1.1926 -3.1839 2.4352
H 1.7960 0.1521 -0.0158

Rotational constants (GHz): 0.388, 0.133, 0.115